**Conformers of N#CC[C@@H](Cc1ccccc1)c1ccccc1 (calculated, isolated molecules, atoms numbered as in the SMILES, hydrogens last, ±0.004 eV)**

conformer,shape,relative energy (eV)
1,C2-C3-C4-C5 -57°; C3-C4-C5-C6 -59°; C4-C5-C6-C7 102°; C3-C4-C12-C13 -76°,0.000
2,C2-C3-C4-C5 60°; C3-C4-C5-C6 61°; C4-C5-C6-C7 86°; C3-C4-C12-C13 149°,0.007
3,C2-C3-C4-C5 63°; C3-C4-C5-C6 -171°; C4-C5-C6-C7 82°; C3-C4-C12-C13 133°,0.019
4,C2-C3-C4-C5 176°; C3-C4-C5-C6 -173°; C4-C5-C6-C7 -93°; C3-C4-C12-C13 -56°,0.049
5,C2-C3-C4-C5 174°; C3-C4-C5-C6 -63°; C4-C5-C6-C7 -71°; C3-C4-C12-C13 113°,0.050